Conformers (computed, isolated molecules, atoms numbered as in the SMILES, hydrogens last, ±0.1 kcal/mol)

O=C(Nc1ccccc1)[C@H]1CCO[C@H]2[C@H]3CSCNC[C@@H]3SC[C@H]21:

conformer	shape	relative energy (kcal/mol)
1	O1-C2-N3-C4 0°; C2-N3-C4-C5 0°; O1-C2-C10-C11 177°; C2 on C10 equatorial; C15 on C14 equatorial; C23 on C24 axial; O13 on C14 axial; C16 on C15 equatorial; C20 on C21 equatorial; C10 on C24 equatorial	0.00
2	O1-C2-N3-C4 0°; C2-N3-C4-C5 178°; O1-C2-C10-C11 -180°; C2 on C10 equatorial; C15 on C14 equatorial; C23 on C24 axial; O13 on C14 axial; C16 on C15 equatorial; C20 on C21 equatorial; C10 on C24 equatorial	0.62
3	O1-C2-N3-C4 1°; C2-N3-C4-C5 177°; O1-C2-C10-C11 174°; C2 on C10 equatorial; C15 on C14 equatorial; C23 on C24 axial; O13 on C14 axial; C16 on C15 equatorial; C20 on C21 equatorial; C10 on C24 equatorial	0.63
4	O1-C2-N3-C4 -178°; C2-N3-C4-C5 -68°; O1-C2-C10-C11 -15°; C2 on C10 equatorial; C15 on C14 equatorial; C23 on C24 axial; O13 on C14 axial; C16 on C15 equatorial; C20 on C21 equatorial; C10 on C24 equatorial	1.06
5	O1-C2-N3-C4 179°; C2-N3-C4-C5 -119°; O1-C2-C10-C11 -109°; C2 on C10 equatorial; C15 on C14 equatorial; C23 on C24 axial; O13 on C14 axial; C16 on C15 equatorial; C20 on C21 equatorial; C10 on C24 equatorial	3.72

O=C(Nc1ccccc1)[C@H]1CCO[C@H]2[C@@H]1CS[C@@H]1CNCSC[C@H]21:

conformer	shape	relative energy (kcal/mol)
1	O1-C2-N3-C4 -6°; C2-N3-C4-C5 -166°; O1-C2-C10-C11 -39°	0.00
2	O1-C2-N3-C4 1°; C2-N3-C4-C5 -8°; O1-C2-C10-C11 -63°	2.17
3	O1-C2-N3-C4 1°; C2-N3-C4-C5 1°; O1-C2-C10-C11 -63°	2.84
4	O1-C2-N3-C4 2°; C2-N3-C4-C5 178°; O1-C2-C10-C11 -82°	3.32

O=C(Nc1ccccc1)[C@H]1CCO[C@H]2[C@@H]3CSCNC[C@H]3SC[C@H]21:

conformer	shape	relative energy (kcal/mol)
1	O1-C2-N3-C4 2°; C2-N3-C4-C5 -2°; O1-C2-C10-C11 111°; hydrogen bond N3-H···O13 1.87 Å	0.00
2	O1-C2-N3-C4 -3°; C2-N3-C4-C5 3°; O1-C2-C10-C11 -16°	0.74
3	O1-C2-N3-C4 1°; C2-N3-C4-C5 1°; O1-C2-C10-C11 175°	1.17
4	O1-C2-N3-C4 -1°; C2-N3-C4-C5 0°; O1-C2-C10-C11 -20°	1.98
5	O1-C2-N3-C4 0°; C2-N3-C4-C5 -4°; O1-C2-C10-C11 -41°	2.29

O=C(Nc1ccccc1)[C@H]1CCO[C@@H]2[C@H]3CSCNC[C@@H]3SC[C@H]21:

conformer	shape	relative energy (kcal/mol)
1	O1-C2-N3-C4 -1°; C2-N3-C4-C5 -175°; O1-C2-C10-C11 -57°; C2 on C10 axial; C15 on C14 equatorial; C23 on C24 equatorial; O13 on C14 equatorial; C16 on C15 equatorial; C20 on C21 equatorial; C10 on C24 equatorial	0.00
2	O1-C2-N3-C4 177°; C2-N3-C4-C5 -57°; O1-C2-C10-C11 -65°; C2 on C10 axial; C15 on C14 equatorial; C23 on C24 equatorial; O13 on C14 equatorial; C16 on C15 equatorial; C20 on C21 equatorial; C10 on C24 equatorial	2.54
3	O1-C2-N3-C4 -179°; C2-N3-C4-C5 -61°; O1-C2-C10-C11 -58°; C2 on C10 axial; C15 on C14 equatorial; C23 on C24 equatorial; O13 on C14 equatorial; C16 on C15 equatorial; C20 on C21 equatorial; C10 on C24 equatorial	2.55
4	O1-C2-N3-C4 3°; C2-N3-C4-C5 -9°; O1-C2-C10-C11 128°; C2 on C10 axial; C15 on C14 equatorial; C23 on C24 equatorial; O13 on C14 equatorial; C16 on C15 equatorial; C20 on C21 equatorial; C10 on C24 equatorial	2.63
5	O1-C2-N3-C4 -3°; C2-N3-C4-C5 -174°; O1-C2-C10-C11 -29°	4.54

O=C(Nc1ccccc1)[C@H]1CNCS[C@H]1O:

conformer	shape	relative energy (kcal/mol)
1	O1-C2-N3-C4 -4°; C2-N3-C4-C5 4°; O1-C2-C10-C11 9°; S14-C15-O16-H30 -53°; C2 on C10 axial; O16 on C15 equatorial; hydrogen bond N3-H···O16 1.96 Å	0.00
2	O1-C2-N3-C4 0°; C2-N3-C4-C5 -174°; O1-C2-C10-C11 83°; S14-C15-O16-H30 -48°; C2 on C10 equatorial; O16 on C15 axial; hydrogen bond N3-H···O16 1.91 Å	0.31
3	O1-C2-N3-C4 2°; C2-N3-C4-C5 -2°; O1-C2-C10-C11 -78°; S14-C15-O16-H30 166°; C2 on C10 equatorial; O16 on C15 axial; hydrogen bond O16-H···O1 1.88 Å	1.06
4	O1-C2-N3-C4 -1°; C2-N3-C4-C5 179°; O1-C2-C10-C11 -11°; S14-C15-O16-H30 34°; C2 on C10 axial; O16 on C15 equatorial; hydrogen bond N3-H···O16 2.25 Å; hydrogen bond N12-H···O1 2.22 Å	2.27
5	O1-C2-N3-C4 -2°; C2-N3-C4-C5 -4°; O1-C2-C10-C11 -11°; S14-C15-O16-H30 -49°; C2 on C10 equatorial; O16 on C15 axial	3.48

O=C(Nc1ccccc1)[C@H]1CS1:

conformer	shape	relative energy (kcal/mol)
1	O1-C2-N3-C4 -2°; C2-N3-C4-C5 -4°; O1-C2-C10-C11 115°	0.00
2	O1-C2-N3-C4 -176°; C2-N3-C4-C5 48°; O1-C2-C10-C11 -4°	3.81
3	O1-C2-N3-C4 -158°; C2-N3-C4-C5 36°; O1-C2-C10-C11 -143°	8.16